Enthalpies of isomers, computed (isolated molecules, 298.15 K)

**C7H8O2S (±0.8 kJ/mol)**

isomer: enthalpy above the lowest of these (kJ/mol)
- C#CC(=O)/C=C/[C@@H](O)SC: 0.0
- C#CC(=O)/C=C\[C@@H](O)SC: 10.5

**C10H11BO5 (±3 kJ/mol)**

- O=C(CCC(=O)B(O)O)Oc1ccccc1: 0.0
- O=C(/C=C(\O)B(O)O)COc1ccccc1: 43.3
- O=C(/C=C/B(O)O)OCOc1ccccc1: 48.9
- COc1ccc(C(=O)CC(=O)B(O)O)cc1: 51.6
- O=C(COc1ccccc1)C(=O)CB(O)O: 55.6